Proton affinities, calculated (gas phase, 298.15 K, ±0.4 kcal/mol)

**CCC(C)CCN(C)C**

ion formed	atom	proton affinity (kcal/mol)
CCC(C)CC[NH+](C)C	N	232.3

**Oc1ccc(Br)[nH]1**

ion formed	atom	proton affinity (kcal/mol)
[OH2+]c1ccc(Br)[nH]1	O	169.3

**N#CCC(N)=O**

ion formed	atom	proton affinity (kcal/mol)
N#CCC(N)=[OH+]	O	193.8
[NH+]#CCC(N)=O	N	186.7